A molecule relaxed and distorted: computed positions (Å); atoms in the order of the SMILES, hydrogens last

**COc1ccc(NC(=O)NC(F)(F)F)cc1**

Relaxed:
Positions:
C1 -3.858 -1.863 -2.015
O2 -2.496 -2.241 -2.064
C3 -1.631 -1.501 -1.320
C4 -0.291 -1.888 -1.382
C5 0.662 -1.199 -0.660
C6 0.305 -0.109 0.139
N7 1.352 0.544 0.826
C8 1.228 1.514 1.765
O9 0.194 1.965 2.202
N10 2.459 1.985 2.284
C11 3.635 2.111 1.536
F12 4.540 2.758 2.259
F13 3.487 2.776 0.382
F14 4.141 0.912 1.205
C15 -1.026 0.279 0.203
C16 -1.990 -0.418 -0.528
H17 -4.386 -2.564 -2.652
H18 -4.249 -1.928 -0.999
H19 -4.000 -0.849 -2.393
H20 -0.018 -2.730 -2.000
H21 1.699 -1.507 -0.717
H22 2.272 0.178 0.658
H23 2.303 2.758 2.912
H24 -1.316 1.112 0.819
H25 -3.017 -0.094 -0.460

44.2 kcal/mol higher:
Positions:
C1 -3.892 -1.888 -1.965
O2 -2.579 -2.174 -2.074
C3 -1.687 -1.474 -1.307
C4 -0.336 -1.899 -1.392
C5 0.646 -1.194 -0.707
C6 0.326 -0.162 0.142
N7 1.395 0.548 0.858
C8 1.254 1.493 1.733
O9 0.136 1.916 2.193
N10 2.453 1.920 2.276
C11 3.594 2.066 1.570
F12 4.477 2.861 2.262
F13 3.488 2.789 0.400
F14 4.113 0.839 1.232
C15 -1.097 0.264 0.139
C16 -1.961 -0.376 -0.537
H17 -4.378 -2.527 -2.674
H18 -4.287 -1.910 -1.007
H19 -4.023 -0.880 -2.517
H20 -0.001 -2.723 -2.026
H21 1.765 -1.474 -0.664
H22 2.264 0.168 0.658
H23 2.351 2.695 2.858
H24 -1.254 1.138 0.843
H25 -3.045 -0.120 -0.497